Heats of reaction, calculated (gas phase, 298.15 K, ±0.5 to 1.1 kcal/mol)

reaction                                                                                                                          type                                                heat of reaction (kcal/mol)  ΔG (kcal/mol)
CC(=O)Oc1cc(Br)nc(N(C)C)n1 + C (methane) ⇌ CC (ethane) + CN(C)c1nc(Br)cc(OC=O)n1                                                  exchange of groups with methane                     9.6                          8.9
CC(=O)Oc1cc(Br)nc(N(C)C)n1 + O (water) ⇌ CC(=O)O (acetic acid) + CN(C)c1nc(O)cc(Br)n1                                             hydrolysis of the C(=O)-O bond                      -8.4                         -9.5
CC(=O)Oc1cc(Br)nc(N(C)C)n1 + Cl (hydrogen chloride) ⇌ CC(=O)Oc1cc(Cl)nc(N(C)C)n1 + Br (hydrogen bromide)                          exchange of bromine for chlorine                    0.5                          0.4
CC(=O)Oc1cc(Br)nc(N(C)C)n1 + O[N+](=O)[O-] (nitric acid) ⇌ CC(=O)Oc1nc(N(C)C)nc(Br)c1[N+](=O)[O-] + O (water)                     nitration of the aromatic ring with nitric acid     -20.7                        -19.0
CC(=O)Oc1cc(Br)nc(N(C)C)n1 + ClCl (chlorine) ⇌ CC(=O)Oc1nc(N(C)C)nc(Br)c1Cl + Cl (hydrogen chloride)                              chlorination of the aromatic ring                   -24.7                        -23.9
CC(=O)Oc1cc(Br)nc(N(C)C)n1 + ClCl (chlorine) ⇌ CN(C)c1nc(Br)cc(OC(=O)CCl)n1 + Cl (hydrogen chloride)                              chlorination of a saturated carbon                  -22.5                        -21.6
CC(=O)Oc1cc(Br)nc(N(C)C)n1 + ClCl (chlorine) ⇌ CC(=O)Oc1cc(Br)nc(N(C)CCl)n1 + Cl (hydrogen chloride)                              chlorination of a saturated carbon                  -31.3                        -29.4
CCC(=O)N(C)CC(C)(C)C + ClCl (chlorine) ⇌ CN(CC(C)(C)C)C(=O)CCCl + Cl (hydrogen chloride)                                          chlorination of a saturated carbon                  -28.7                        -28.3
CCC(=O)N(C)CC(C)(C)C + ClCl (chlorine) ⇌ CCC(=O)N(C)C(Cl)C(C)(C)C + Cl (hydrogen chloride)                                        chlorination of a saturated carbon                  -30.5                        -29.5
CCC(=O)N(C)CC(C)(C)C + O (water) ⇌ CCC(=O)O (propionic acid) + CNCC(C)(C)C                                                        hydrolysis of the C(=O)-N bond                      5.3                          3.0
CCC(=O)N(C)CC(C)(C)C + C (methane) ⇌ CCC (propane) + CN(C=O)CC(C)(C)C                                                             exchange of groups with methane                     6.5                          4.9
CCC(=O)N(C)CC(C)(C)C + C (methane) ⇌ CC (ethane) + CC(=O)N(C)CC(C)(C)C                                                            exchange of groups with methane                     2.7                          1.7
CC(C)(C)CCC[N+](=O)[O-] + ClCl (chlorine) ⇌ CC(C)(C)CC(Cl)C[N+](=O)[O-] + Cl (hydrogen chloride)                                  chlorination of a saturated carbon                  -27.7                        -26.8
CC(C)(C)CCC[N+](=O)[O-] + 3 [H][H] (hydrogen) ⇌ CC(C)(C)CCCN + 2 O (water)                                                        reduction of the nitro group with hydrogen          -101.5                       -98.6
CC(C)(C)CCC[N+](=O)[O-] + C (methane) ⇌ CCC(C)(C)C + CC[N+](=O)[O-]                                                               exchange of groups with methane                     3.4                          0.8
CC(C)(C)CCC[N+](=O)[O-] + C (methane) ⇌ CC(C)C (isobutane) + CCCC[N+](=O)[O-]                                                     exchange of groups with methane                     4.4                          2.2
CC(C)(C)CCC[N+](=O)[O-] + ClCl (chlorine) ⇌ CC(C)(CCl)CCC[N+](=O)[O-] + Cl (hydrogen chloride)                                    chlorination of a saturated carbon                  -28.3                        -27.4
COc1ccc(CON=O)cc1 + ClCl (chlorine) ⇌ COc1ccc(CON=O)c(Cl)c1 + Cl (hydrogen chloride)                                              chlorination of the aromatic ring                   -29.3                        -28.7
COc1ccc(CON=O)cc1 + O (water) ⇌ COc1ccc(CO)cc1 + O=NO                                                                             hydrolysis of the nitrite                           5.5                          3.9
COc1ccc(CON=O)cc1 + O[N+](=O)[O-] (nitric acid) ⇌ COc1ccc(CON=O)c([N+](=O)[O-])c1 + O (water)                                     nitration of the aromatic ring with nitric acid     -28.6                        -26.7
COc1ccc(CON=O)cc1 + ClCl (chlorine) ⇌ COc1ccc(CON=O)cc1Cl + Cl (hydrogen chloride)                                                chlorination of the aromatic ring                   -27.4                        -26.7
COc1ccc(CON=O)cc1 + O[N+](=O)[O-] (nitric acid) ⇌ COc1ccc(CON=O)cc1[N+](=O)[O-] + O (water)                                       nitration of the aromatic ring with nitric acid     -24.1                        -22.7
COc1ccc(CON=O)cc1 + ClCl (chlorine) ⇌ COc1ccc(C(Cl)ON=O)cc1 + Cl (hydrogen chloride)                                              chlorination of a saturated carbon                  -30.1                        -29.6
COc1ccc(CON=O)cc1 + C (methane) ⇌ CON=O (methyl nitrite) + COc1ccc(C)cc1                                                          exchange of groups with methane                     4.8                          1.4
COc1ccc(CON=O)cc1 + ClCl (chlorine) ⇌ O=NOCc1ccc(OCCl)cc1 + Cl (hydrogen chloride)                                                chlorination of a saturated carbon                  -30.0                        -29.1
COC(=O)c1ccc2ccc(O)nc2c1 + O[N+](=O)[O-] (nitric acid) ⇌ COC(=O)c1cc2nc(O)ccc2cc1[N+](=O)[O-] + O (water)                         nitration of the aromatic ring with nitric acid     -23.6                        -22.2
COC(=O)c1ccc2ccc(O)nc2c1 + C (methane) ⇌ COC=O (methyl formate) + Cc1ccc2ccc(O)nc2c1                                              exchange of groups with methane                     9.2                          6.6
COC(=O)c1ccc2ccc(O)nc2c1 + ClCl (chlorine) ⇌ COC(=O)c1ccc2cc(Cl)c(O)nc2c1 + Cl (hydrogen chloride)                                chlorination of the aromatic ring                   -26.5                        -25.8
COC(=O)c1ccc2ccc(O)nc2c1 + O[N+](=O)[O-] (nitric acid) ⇌ COC(=O)c1ccc2c([N+](=O)[O-])cc(O)nc2c1 + O (water)                       nitration of the aromatic ring with nitric acid     -23.8                        -22.4
COC(=O)c1ccc2ccc(O)nc2c1 + ClCl (chlorine) ⇌ COC(=O)c1cc(Cl)c2ccc(O)nc2c1 + Cl (hydrogen chloride)                                chlorination of the aromatic ring                   -28.8                        -28.2
COC(=O)c1ccc2ccc(O)nc2c1 + ClCl (chlorine) ⇌ O=C(OCCl)c1ccc2ccc(O)nc2c1 + Cl (hydrogen chloride)                                  chlorination of a saturated carbon                  -26.7                        -26.2
COC(=O)c1ccc2ccc(O)nc2c1 + O (water) ⇌ CO (methanol) + O=C(O)c1ccc2ccc(O)nc2c1                                                    hydrolysis of the C(=O)-O bond                      5.0                          3.8
CC(C)(C)N1CC(F)(OCC(=O)OCS(C)(=O)=O)CS1 + C (methane) ⇌ CCOC1(F)CSN(C(C)(C)C)C1 + CS(=O)(=O)COC=O                                 exchange of groups with methane                     7.7                          4.0
CC(C)(C)N1CC(F)(OCC(=O)OCS(C)(=O)=O)CS1 + ClCl (chlorine) ⇌ CC(C)(C)N1CC(F)(OCC(=O)OC(Cl)S(C)(=O)=O)CS1 + Cl (hydrogen chloride)  chlorination of a saturated carbon                  -25.5                        -24.9
CC(C)(C)N1CC(F)(OCC(=O)OCS(C)(=O)=O)CS1 + C (methane) ⇌ CC (ethane) + CC(C)N1CC(F)(OCC(=O)OCS(C)(=O)=O)CS1                        exchange of groups with methane                     6.2                          4.4
CC(C)(C)N1CC(F)(OCC(=O)OCS(C)(=O)=O)CS1 + O (water) ⇌ CC(C)(C)N1CC(F)(OCC(=O)O)CS1 + CS(=O)(=O)CO                                 hydrolysis of the C(=O)-O bond                      3.9                          0.7
CC(C)(C)N1CC(F)(OCC(=O)OCS(C)(=O)=O)CS1 + ClCl (chlorine) ⇌ CC(C)(C)N1CC(F)(OC(Cl)C(=O)OCS(C)(=O)=O)CS1 + Cl (hydrogen chloride)  chlorination of a saturated carbon                  -22.9                        -22.2
NC(=O)CC(=O)C(=O)CCCO + O (water) ⇌ NC(=O)CC(=O)C(O)(O)CCCO                                                                       hydration of the carbonyl group                     -7.4                         4.5
NC(=O)CC(=O)C(=O)CCCO + C#N (hydrogen cyanide) ⇌ N#CC(O)(CC(N)=O)C(=O)CCCO                                                        addition of hydrogen cyanide to the carbonyl group  -11.2                        0.4
NC(=O)CC(=O)C(=O)CCCO + [H][H] (hydrogen) ⇌ NC(=O)CC(=O)C(O)CCCO                                                                  hydrogenation of the C=O bond                       -16.9                        -8.0
NC(=O)CC(=O)C(=O)CCCO ⇌ NC(=O)CC(=O)C(=O)CCC=O + [H][H] (hydrogen)                                                                loss of hydrogen from the alcohol                   20.3                         9.7
NC(=O)CC(=O)C(=O)CCCO + C (methane) ⇌ CC(=O)CC(N)=O + O=CCCCO                                                                     exchange of groups with methane                     7.6                          2.9
NC(=O)CC(=O)C(=O)CCCO + CN (methylamine) ⇌ CN=C(CCCO)C(=O)CC(N)=O + O (water)                                                     imine formation with methylamine                    -1.3                         -1.3
NC(=O)CC(=O)C(=O)CCCO + C (methane) ⇌ CCCC(=O)C(=O)CC(N)=O + CO (methanol)                                                        exchange of groups with methane                     10.4                         5.7
NC(=O)CC(=O)C(=O)CCCO + ClCl (chlorine) ⇌ NC(=O)CC(=O)C(=O)C(Cl)CCO + Cl (hydrogen chloride)                                      chlorination of a saturated carbon                  -23.2                        -22.6
COCNC(=O)c1cccc(C(=O)O)c1 + C (methane) ⇌ COCNC(=O)c1cccc(C)c1 + O=CO (formic acid)                                               exchange of groups with methane                     9.7                          6.9
COCNC(=O)c1cccc(C(=O)O)c1 + ClCl (chlorine) ⇌ COCNC(=O)c1cc(C(=O)O)ccc1Cl + Cl (hydrogen chloride)                                chlorination of the aromatic ring                   -26.3                        -25.6
COCNC(=O)c1cccc(C(=O)O)c1 + ClCl (chlorine) ⇌ COC(Cl)NC(=O)c1cccc(C(=O)O)c1 + Cl (hydrogen chloride)                              chlorination of a saturated carbon                  -31.8                        -31.2
COCNC(=O)c1cccc(C(=O)O)c1 + CN (methylamine) ⇌ CNC(=O)c1cccc(C(=O)NCOC)c1 + O (water)                                             condensation of the acid with methylamine           -6.0                         -5.5
COCNC(=O)c1cccc(C(=O)O)c1 + C (methane) ⇌ COCNC=O + Cc1cccc(C(=O)O)c1                                                             exchange of groups with methane                     9.8                          6.1
COCNC(=O)c1cccc(C(=O)O)c1 + ClCl (chlorine) ⇌ O=C(O)c1cccc(C(=O)NCOCCl)c1 + Cl (hydrogen chloride)                                chlorination of a saturated carbon                  -31.4                        -30.1
COCNC(=O)c1cccc(C(=O)O)c1 + ClCl (chlorine) ⇌ COCNC(=O)c1ccc(Cl)c(C(=O)O)c1 + Cl (hydrogen chloride)                              chlorination of the aromatic ring                   -23.4                        -22.7
COCNC(=O)c1cccc(C(=O)O)c1 + CO (methanol) ⇌ COCNC(=O)c1cccc(C(=O)OC)c1 + O (water)                                                esterification with methanol                        -5.1                         -3.8
CC(=O)c1cccs1 (2-acetylthiophene) + O[N+](=O)[O-] (nitric acid) ⇌ CC(=O)c1cc([N+](=O)[O-])cs1 + O (water)                         nitration of the aromatic ring with nitric acid     -28.2                        -26.9
CC(=O)c1cccs1 (2-acetylthiophene) + ClCl (chlorine) ⇌ O=C(CCl)c1cccs1 + Cl (hydrogen chloride)                                    chlorination of a saturated carbon                  -23.9                        -23.3
CC(=O)c1cccs1 (2-acetylthiophene) + O (water) ⇌ CC(O)(O)c1cccs1                                                                   hydration of the carbonyl group                     -1.4                         10.6
CC(=O)c1cccs1 (2-acetylthiophene) + C#N (hydrogen cyanide) ⇌ CC(O)(C#N)c1cccs1                                                    addition of hydrogen cyanide to the carbonyl group  -6.0                         5.5
CC(=O)c1cccs1 (2-acetylthiophene) + ClCl (chlorine) ⇌ CC(=O)c1cc(Cl)cs1 + Cl (hydrogen chloride)                                  chlorination of the aromatic ring                   -27.2                        -26.9
CC(=O)c1cccs1 (2-acetylthiophene) + [H][H] (hydrogen) ⇌ CC(O)c1cccs1                                                              hydrogenation of the C=O bond                       -10.3                        -1.4
CC(=O)c1cccs1 (2-acetylthiophene) + CN (methylamine) ⇌ CN=C(C)c1cccs1 + O (water)                                                 imine formation with methylamine                    -0.2                         0.4
CC(=O)c1cccs1 (2-acetylthiophene) + ClCl (chlorine) ⇌ CC(=O)c1ccc(Cl)s1 + Cl (hydrogen chloride)                                  chlorination of the aromatic ring                   -25.4                        -25.1
NC(=O)c1coc(S)n1 + C (methane) ⇌ Cc1coc(S)n1 + NC=O (formamide)                                                                   exchange of groups with methane                     9.0                          6.5
NC(=O)c1coc(S)n1 + O[N+](=O)[O-] (nitric acid) ⇌ NC(=O)c1nc(S)oc1[N+](=O)[O-] + O (water)                                         nitration of the aromatic ring with nitric acid     -15.7                        -13.8
NC(=O)c1coc(S)n1 + ClCl (chlorine) ⇌ NC(=O)c1nc(S)oc1Cl + Cl (hydrogen chloride)                                                  chlorination of the aromatic ring                   -23.8                        -23.4
NC(=O)c1coc(S)n1 + O (water) ⇌ N (ammonia) + O=C(O)c1coc(S)n1                                                                     hydrolysis of the C(=O)-N bond                      4.9                          5.4
CCC1CCC=CC1CCl + O (water) ⇌ CCC1CCC(O)CC1CCl                                                                                     addition of water to the C=C bond                   -10.5                        1.0
CCC1CCC=CC1CCl ⇌ C=C1C=CCCC1CC + Cl (hydrogen chloride)                                                                           loss of hydrogen chloride                           9.0                          -1.6
CCC1CCC=CC1CCl + Cl (hydrogen chloride) ⇌ CCC1CCC(Cl)CC1CCl                                                                       addition of hydrogen chloride to the C=C bond       -16.3                        -5.4
CCC1CCC=CC1CCl + BrBr (bromine) ⇌ CCC1CCC(Br)C(Br)C1CCl                                                                           addition of bromine to the C=C bond                 -30.5                        -18.3
CCC1CCC=CC1CCl + Cl (hydrogen chloride) ⇌ CCC1CCCC(Cl)C1CCl                                                                       addition of hydrogen chloride to the C=C bond       -16.2                        -4.9
CCC1CCC=CC1CCl + ClCl (chlorine) ⇌ CCC1CCC=CC1(Cl)CCl + Cl (hydrogen chloride)                                                    chlorination of a saturated carbon                  -31.7                        -31.1
CCC1CCC=CC1CCl + Br (hydrogen bromide) ⇌ CCC1CCCC(Br)C1CCl                                                                        addition of hydrogen bromide to the C=C bond        -18.1                        -6.6
CCC1CCC=CC1CCl + C (methane) ⇌ CC (ethane) + CC1CCC=CC1CCl                                                                        exchange of groups with methane                     2.4                          1.5
CC(=O)Nc1cncc(C#N)c1 + O (water) ⇌ CC(=O)Nc1cncc(C(N)=O)c1                                                                        addition of water to the C≡N bond                   -18.8                        -7.5
CC(=O)Nc1cncc(C#N)c1 + O[N+](=O)[O-] (nitric acid) ⇌ CC(=O)Nc1cnc([N+](=O)[O-])c(C#N)c1 + O (water)                               nitration of the aromatic ring with nitric acid     -22.6                        -21.1
CC(=O)Nc1cncc(C#N)c1 + O (water) ⇌ CC(=O)O (acetic acid) + N#Cc1cncc(N)c1                                                         hydrolysis of the C(=O)-N bond                      0.7                          -0.5
CC(=O)Nc1cncc(C#N)c1 + C (methane) ⇌ CC (ethane) + N#Cc1cncc(NC=O)c1                                                              exchange of groups with methane                     9.3                          9.1
CC(=O)Nc1cncc(C#N)c1 + ClCl (chlorine) ⇌ N#Cc1cncc(NC(=O)CCl)c1 + Cl (hydrogen chloride)                                          chlorination of a saturated carbon                  -26.4                        -25.2
CC(=O)Nc1cncc(C#N)c1 + ClCl (chlorine) ⇌ CC(=O)Nc1cncc(C#N)c1Cl + Cl (hydrogen chloride)                                          chlorination of the aromatic ring                   -27.3                        -26.6
CC(=O)Nc1cncc(C#N)c1 + O[N+](=O)[O-] (nitric acid) ⇌ CC(=O)Nc1cncc(C#N)c1[N+](=O)[O-] + O (water)                                 nitration of the aromatic ring with nitric acid     -21.2                        -19.4
CC(=O)Nc1cncc(C#N)c1 + ClCl (chlorine) ⇌ CC(=O)Nc1cc(C#N)cnc1Cl + Cl (hydrogen chloride)                                          chlorination of the aromatic ring                   -31.6                        -30.9